Conformers (computed, gas phase, atoms numbered as in the SMILES, hydrogens last, ±0.4 kJ/mol)

C[S@@](=O)c1cccc(/C=C/CCl)c1

conformer	shape	energy above the lowest (kJ/mol)
1	C1-S2-C4-C5 78°; C7-C8-C9-C10 -172°; C9-C10-C11-Cl12 -116°	0.00
2	C1-S2-C4-C5 75°; C7-C8-C9-C10 167°; C9-C10-C11-Cl12 116°	0.56
3	C1-S2-C4-C5 77°; C7-C8-C9-C10 -15°; C9-C10-C11-Cl12 -117°	0.91
4	C1-S2-C4-C5 80°; C7-C8-C9-C10 -13°; C9-C10-C11-Cl12 116°	0.96

C[S@@](=O)c1cccc(/C=C\CCl)c1

conformer	shape	energy above the lowest (kJ/mol)
1	C1-S2-C4-C5 -116°; C7-C8-C9-C10 136°; C9-C10-C11-Cl12 104°	0.00
2	C1-S2-C4-C5 77°; C7-C8-C9-C10 -41°; C9-C10-C11-Cl12 103°	1.97
3	C1-S2-C4-C5 77°; C7-C8-C9-C10 41°; C9-C10-C11-Cl12 -104°	2.12
4	C1-S2-C4-C5 -103°; C7-C8-C9-C10 41°; C9-C10-C11-Cl12 -104°	3.08
5	C1-S2-C4-C5 -105°; C7-C8-C9-C10 -41°; C9-C10-C11-Cl12 104°	3.23

C[S@@](=O)c1cccc(/C=C/CF)c1

conformer	shape	energy above the lowest (kJ/mol)
1	C1-S2-C4-C5 78°; C7-C8-C9-C10 177°; C9-C10-C11-F12 -1°	0.00
2	C1-S2-C4-C5 74°; C7-C8-C9-C10 168°; C9-C10-C11-F12 121°	1.51
3	C1-S2-C4-C5 78°; C7-C8-C9-C10 -12°; C9-C10-C11-F12 123°	1.75
4	C1-S2-C4-C5 -104°; C7-C8-C9-C10 170°; C9-C10-C11-F12 0°	2.98

C[S@@](=O)c1cccc(/C=C\CO)c1

conformer	shape	energy above the lowest (kJ/mol)
1	C1-S2-C4-C5 -117°; C7-C8-C9-C10 142°; C9-C10-C11-O12 90°; C10-C11-O12-H24 56°	0.00
2	C1-S2-C4-C5 79°; C7-C8-C9-C10 151°; C9-C10-C11-O12 -153°; C10-C11-O12-H24 -178°	2.33
3	C1-S2-C4-C5 77°; C7-C8-C9-C10 145°; C9-C10-C11-O12 -141°; C10-C11-O12-H24 63°	2.45
4	C1-S2-C4-C5 -109°; C7-C8-C9-C10 143°; C9-C10-C11-O12 -138°; C10-C11-O12-H24 59°	2.87
5	C1-S2-C4-C5 79°; C7-C8-C9-C10 -34°; C9-C10-C11-O12 -148°; C10-C11-O12-H24 -177°	6.11